Distorted molecules: computed positions (Å) and forces (eV/Å, ±0.009); atoms in the order of the SMILES, hydrogens last

COC[C@H](NP(C)C)C(=O)O

Energy above the relaxed shape: 0.348 eV

25
positions, forces
C 1.418 -2.101 2.082 1.435 -0.741 0.824
O 0.874 -0.948 1.598 -4.133 0.150 -2.084
C -0.503 -1.332 0.995 1.525 0.939 0.582
C -1.198 -0.034 0.632 0.297 0.024 0.151
N -0.364 0.854 -0.170 0.001 0.001 -0.026
P -0.616 0.899 -1.870 0.010 0.006 -0.004
C 0.567 -0.357 -2.503 0.036 0.033 0.024
C 0.368 2.393 -2.243 -0.017 -0.020 0.017
C -1.671 0.665 1.916 -0.040 -0.002 0.045
O -2.220 0.076 2.806 0.009 -0.012 -0.026
O -1.458 1.981 1.938 -0.003 -0.001 -0.016
H 1.597 -2.860 1.314 -0.042 0.018 -0.059
H 2.370 -1.753 2.471 0.303 -0.549 0.251
H 0.837 -2.547 2.892 -0.072 0.004 0.022
H -0.365 -1.956 0.105 0.350 0.115 0.181
H -1.110 -1.874 1.724 0.357 0.090 0.156
H -2.107 -0.263 0.070 -0.008 -0.039 -0.007
H 0.606 0.763 0.119 0.009 -0.004 0.006
H 0.214 -1.357 -2.258 -0.002 -0.023 -0.007
H 0.627 -0.278 -3.590 -0.006 -0.003 0.001
H 1.566 -0.217 -2.083 -0.027 -0.009 -0.011
H 0.457 2.499 -3.324 0.003 0.002 -0.019
H -0.138 3.272 -1.852 -0.006 0.011 0.001
H 1.369 2.333 -1.814 0.007 0.000 0.003
H -0.993 2.175 1.103 0.013 0.010 -0.004

CP(C)/C=C/[C@H]1C[C@H]1c1ccccc1

Energy above the relaxed shape: 10.436 eV

31
positions, forces
C 0.482 -0.929 -3.818 -3.328 4.213 -0.505
P -1.072 -0.722 -2.718 -0.916 -1.385 1.040
C -2.471 -0.066 -3.834 7.966 0.302 -4.114
C -0.731 0.712 -1.584 0.357 0.164 -23.228
C -0.767 0.565 -0.480 0.254 -1.202 26.115
C -0.430 1.887 0.508 3.836 -1.262 -8.987
C -0.939 2.091 1.723 -8.268 0.325 8.115
C 0.385 1.618 1.718 1.445 -2.990 1.231
C 0.928 0.303 2.223 -3.730 -2.379 0.955
C 0.150 -0.591 3.097 2.527 4.445 -0.375
C 0.773 -1.750 3.684 -16.111 9.789 6.059
C 1.645 -2.169 3.074 20.826 -11.499 -10.872
C 2.506 -1.545 2.022 -7.480 5.536 3.364
C 2.052 -0.240 1.607 -0.519 -3.666 3.296
H 0.531 0.231 -4.210 0.609 -3.091 0.204
H 1.273 -1.174 -3.152 0.651 -0.450 0.054
H 0.064 -1.662 -4.527 1.097 0.376 -0.024
H -3.315 0.220 -3.427 -3.952 1.436 2.316
H -2.597 -0.836 -4.604 -0.267 0.107 0.274
H -1.883 0.831 -4.452 -1.965 -1.739 1.399
H -0.460 1.543 -2.159 0.126 1.724 -0.251
H -0.846 -0.418 0.202 -0.273 2.153 -1.864
H 0.122 2.770 -0.093 -1.935 -1.915 1.073
H -1.436 2.969 2.240 1.619 -0.096 -1.126
H -1.710 1.341 2.176 1.274 0.467 -1.463
H 1.059 2.310 1.977 2.592 2.797 0.286
H -0.698 -0.100 3.569 -0.165 -0.481 -0.078
H 0.001 -2.092 4.249 -0.844 -2.331 2.476
H 2.193 -3.257 3.260 -1.759 2.382 0.059
H 3.183 -1.927 1.459 4.358 -3.234 -2.771
H 2.368 0.304 0.824 1.975 1.504 -2.655

CC#CC1=C[C@H]([SiH3])C1

Energy above the relaxed shape: 2.385 eV

18
positions, forces
C -0.305 2.530 -3.377 2.066 -1.199 1.961
C -0.284 1.574 -2.107 -0.464 4.912 -6.291
C -0.328 0.808 -1.220 0.408 1.559 -1.702
C -0.363 -0.108 -0.323 -1.472 -4.326 8.800
C -1.093 -0.232 0.895 0.247 -0.138 -2.003
C -0.501 -1.518 1.303 5.489 4.862 1.350
Si 0.636 -1.411 2.905 -0.017 2.655 0.787
C 0.479 -1.318 0.126 0.025 -1.540 -4.306
H -0.939 3.372 -3.336 -1.274 0.602 0.800
H 0.694 3.036 -3.399 -0.570 -0.838 -0.303
H -0.532 2.054 -4.332 0.329 -0.468 0.396
H -1.878 0.277 1.421 -0.343 0.537 -0.309
H -1.035 -2.285 1.583 -3.063 -4.495 0.118
H 1.426 -2.610 3.195 -0.010 -0.297 -0.179
H 1.655 -0.180 2.725 -1.067 -1.384 0.090
H -0.145 -1.044 4.241 0.571 -0.492 -1.364
H 0.349 -2.085 -0.715 0.406 0.479 1.252
H 1.588 -1.083 0.135 -1.262 -0.431 0.905